Effects of one substituent, calculated (isolated molecules, 298.15 K, from a machine-learned potential, ±0.02 eV):

Bond dissociation enthalpy:

{"substituent": "cyanomethyl", "molecule": "CSC(=O)CCC#N", "product": "[CH3] + N#CCCC(=O)[S]", "bond_dissociation_enthalpy_ev": 3.395}
{"substituent": "methoxycarbonyl", "molecule": "COC(=O)CC(=O)SC", "product": "COC(=O)CC(=O)[S] + [CH3]", "bond_dissociation_enthalpy_ev": 3.343}
{"substituent": "propargyl", "molecule": "C#CCCC(=O)SC", "product": "C#CCCC(=O)[S] + [CH3]", "bond_dissociation_enthalpy_ev": 3.371}
{"substituent": "methoxy", "molecule": "COCC(=O)SC", "product": "COCC(=O)[S] + [CH3]", "bond_dissociation_enthalpy_ev": 3.353}
{"substituent": "2-oxopropyl", "molecule": "CSC(=O)CCC(C)=O", "product": "[CH3] + CC(=O)CCC(=O)[S]", "bond_dissociation_enthalpy_ev": 3.370}
{"substituent": "trimethylsilyl", "molecule": "CSC(=O)C[Si](C)(C)C", "product": "[CH3] + C[Si](C)(C)CC(=O)[S]", "bond_dissociation_enthalpy_ev": 3.349}
{"substituent": "benzyl", "molecule": "CSC(=O)CCc1ccccc1", "product": "[CH3] + O=C([S])CCc1ccccc1", "bond_dissociation_enthalpy_ev": 3.379}
{"substituent": "trifluoromethyl", "molecule": "CSC(=O)CC(F)(F)F", "product": "[CH3] + O=C([S])CC(F)(F)F", "bond_dissociation_enthalpy_ev": 3.413}
{"substituent": "hydroxymethyl", "molecule": "CSC(=O)CCO", "product": "[CH3] + O=C([S])CCO", "bond_dissociation_enthalpy_ev": 3.383}
{"substituent": "4-methylphenyl", "molecule": "CSC(=O)Cc1ccc(C)cc1", "product": "[CH3] + Cc1ccc(CC(=O)[S])cc1", "bond_dissociation_enthalpy_ev": 3.302}
{"substituent": "propynyl", "molecule": "CC#CCC(=O)SC", "product": "CC#CCC(=O)[S] + [CH3]", "bond_dissociation_enthalpy_ev": 3.254}
{"substituent": "nitro", "molecule": "CSC(=O)C[N+](=O)[O-]", "product": "[CH3] + O=C([S])C[N+](=O)[O-]", "bond_dissociation_enthalpy_ev": 3.372}
{"substituent": "vinyl", "molecule": "C=CCC(=O)SC", "product": "C=CCC(=O)[S] + [CH3]", "bond_dissociation_enthalpy_ev": 3.384}
{"substituent": "4-aminophenyl", "molecule": "CSC(=O)Cc1ccc(N)cc1", "product": "[CH3] + Nc1ccc(CC(=O)[S])cc1", "bond_dissociation_enthalpy_ev": 3.283}
{"substituent": "amino", "molecule": "CSC(=O)CN", "product": "[CH3] + NCC(=O)[S]", "bond_dissociation_enthalpy_ev": 3.308}
{"substituent": "2-hydroxyethyl", "molecule": "CSC(=O)CCCO", "product": "[CH3] + O=C([S])CCCO", "bond_dissociation_enthalpy_ev": 3.389}
{"substituent": "4-cyanophenyl", "molecule": "CSC(=O)Cc1ccc(C#N)cc1", "product": "[CH3] + N#Cc1ccc(CC(=O)[S])cc1", "bond_dissociation_enthalpy_ev": 3.403}
{"substituent": "carbamoyl", "molecule": "CSC(=O)CC(N)=O", "product": "[CH3] + NC(=O)CC(=O)[S]", "bond_dissociation_enthalpy_ev": 3.405}
{"substituent": "4-pyridyl", "molecule": "CSC(=O)Cc1ccncc1", "product": "[CH3] + O=C([S])Cc1ccncc1", "bond_dissociation_enthalpy_ev": 3.396}
{"substituent": "allyl", "molecule": "C=CCCC(=O)SC", "product": "C=CCCC(=O)[S] + [CH3]", "bond_dissociation_enthalpy_ev": 3.368}
{"substituent": "acetyl", "molecule": "CSC(=O)CC(C)=O", "product": "[CH3] + CC(=O)CC(=O)[S]", "bond_dissociation_enthalpy_ev": 3.390}
{"substituent": "difluoromethyl", "molecule": "CSC(=O)CC(F)F", "product": "[CH3] + O=C([S])CC(F)F", "bond_dissociation_enthalpy_ev": 3.415}
{"substituent": "hydroxy", "molecule": "CSC(=O)CO", "product": "[CH3] + O=C([S])CO", "bond_dissociation_enthalpy_ev": 3.397}
{"substituent": "dimethylamino", "molecule": "CSC(=O)CN(C)C", "product": "[CH3] + CN(C)CC(=O)[S]", "bond_dissociation_enthalpy_ev": 3.186}
{"substituent": "methoxymethyl", "molecule": "COCCC(=O)SC", "product": "COCCC(=O)[S] + [CH3]", "bond_dissociation_enthalpy_ev": 3.373}
{"substituent": "4-fluorophenyl", "molecule": "CSC(=O)Cc1ccc(F)cc1", "product": "[CH3] + O=C([S])Cc1ccc(F)cc1", "bond_dissociation_enthalpy_ev": 3.386}
{"substituent": "carboxy", "molecule": "CSC(=O)CC(=O)O", "product": "[CH3] + O=C(O)CC(=O)[S]", "bond_dissociation_enthalpy_ev": 3.419}
{"substituent": "H", "molecule": "CSC(C)=O", "product": "[CH3] + CC(=O)[S]", "bond_dissociation_enthalpy_ev": 3.362}
{"substituent": "ethynyl", "molecule": "C#CCC(=O)SC", "product": "C#CCC(=O)[S] + [CH3]", "bond_dissociation_enthalpy_ev": 3.334}
{"substituent": "carboxymethyl", "molecule": "CSC(=O)CCC(=O)O", "product": "[CH3] + O=C(O)CCC(=O)[S]", "bond_dissociation_enthalpy_ev": 3.378}
{"substituent": "4-methoxyphenyl", "molecule": "COc1ccc(CC(=O)SC)cc1", "product": "COc1ccc(CC(=O)[S])cc1 + [CH3]", "bond_dissociation_enthalpy_ev": 3.287}
{"substituent": "cyclopropyl", "molecule": "CSC(=O)CC1CC1", "product": "[CH3] + O=C([S])CC1CC1", "bond_dissociation_enthalpy_ev": 3.376}
{"substituent": "methyl", "molecule": "CCC(=O)SC", "product": "CCC(=O)[S] + [CH3]", "bond_dissociation_enthalpy_ev": 3.353}
{"substituent": "aminomethyl", "molecule": "CSC(=O)CCN", "product": "[CH3] + NCCC(=O)[S]", "bond_dissociation_enthalpy_ev": 3.360}
{"substituent": "2-thienyl", "molecule": "CSC(=O)Cc1cccs1", "product": "[CH3] + O=C([S])Cc1cccs1", "bond_dissociation_enthalpy_ev": 3.277}
{"substituent": "4-chlorophenyl", "molecule": "CSC(=O)Cc1ccc(Cl)cc1", "product": "[CH3] + O=C([S])Cc1ccc(Cl)cc1", "bond_dissociation_enthalpy_ev": 3.388}
{"substituent": "isopropenyl", "molecule": "C=C(C)CC(=O)SC", "product": "C=C(C)CC(=O)[S] + [CH3]", "bond_dissociation_enthalpy_ev": 3.310}
{"substituent": "chloro", "molecule": "CSC(=O)CCl", "product": "[CH3] + O=C([S])CCl", "bond_dissociation_enthalpy_ev": 3.276}
{"substituent": "phenoxy", "molecule": "CSC(=O)COc1ccccc1", "product": "[CH3] + O=C([S])COc1ccccc1", "bond_dissociation_enthalpy_ev": 3.374}
{"substituent": "cyclobutyl", "molecule": "CSC(=O)CC1CCC1", "product": "[CH3] + O=C([S])CC1CCC1", "bond_dissociation_enthalpy_ev": 3.365}

Hydration of the carbonyl group with O:

{"substituent": "acetoxy", "molecule": "C=CCC(=O)COC(C)=O", "product": "C=CCC(O)(O)COC(C)=O", "reaction_enthalpy_ev": -0.376}
{"substituent": "trifluoromethyl", "molecule": "C=CCC(=O)CC(F)(F)F", "product": "C=CCC(O)(O)CC(F)(F)F", "reaction_enthalpy_ev": -0.328}
{"substituent": "bromo", "molecule": "C=CCC(=O)CBr", "product": "C=CCC(O)(O)CBr", "reaction_enthalpy_ev": -0.409}
{"substituent": "carboxy", "molecule": "C=CCC(=O)CC(=O)O", "product": "C=CCC(O)(O)CC(=O)O", "reaction_enthalpy_ev": -0.463}
{"substituent": "ethyl", "molecule": "C=CCC(=O)CCC", "product": "C=CCC(O)(O)CCC", "reaction_enthalpy_ev": -0.286}
{"substituent": "vinyl", "molecule": "C=CCC(=O)CC=C", "product": "C=CCC(O)(O)CC=C", "reaction_enthalpy_ev": -0.360}
{"substituent": "phenyl", "molecule": "C=CCC(=O)Cc1ccccc1", "product": "C=CCC(O)(O)Cc1ccccc1", "reaction_enthalpy_ev": -0.366}
{"substituent": "methyl", "molecule": "C=CCC(=O)CC", "product": "C=CCC(O)(O)CC", "reaction_enthalpy_ev": -0.291}
{"substituent": "carbamoyl", "molecule": "C=CCC(=O)CC(N)=O", "product": "C=CCC(O)(O)CC(N)=O", "reaction_enthalpy_ev": -0.412}
{"substituent": "hydroxy", "molecule": "C=CCC(=O)CO", "product": "C=CCC(O)(O)CO", "reaction_enthalpy_ev": -0.325}
{"substituent": "mercapto", "molecule": "C=CCC(=O)CS", "product": "C=CCC(O)(O)CS", "reaction_enthalpy_ev": -0.439}
{"substituent": "aminomethyl", "molecule": "C=CCC(=O)CCN", "product": "C=CCC(O)(O)CCN", "reaction_enthalpy_ev": -0.249}
{"substituent": "nitro", "molecule": "C=CCC(=O)C[N+](=O)[O-]", "product": "C=CCC(O)(O)C[N+](=O)[O-]", "reaction_enthalpy_ev": -0.479}
{"substituent": "methoxy", "molecule": "C=CCC(=O)COC", "product": "C=CCC(O)(O)COC", "reaction_enthalpy_ev": -0.383}
{"substituent": "cyano", "molecule": "C=CCC(=O)CC#N", "product": "C=CCC(O)(O)CC#N", "reaction_enthalpy_ev": -0.390}
{"substituent": "amino", "molecule": "C=CCC(=O)CN", "product": "C=CCC(O)(O)CN", "reaction_enthalpy_ev": -0.435}
{"substituent": "benzyl", "molecule": "C=CCC(=O)CCc1ccccc1", "product": "C=CCC(O)(O)CCc1ccccc1", "reaction_enthalpy_ev": -0.263}
{"substituent": "hydroperoxy", "molecule": "C=CCC(=O)COO", "product": "C=CCC(O)(O)COO", "reaction_enthalpy_ev": -0.335}
{"substituent": "chloro", "molecule": "C=CCC(=O)CCl", "product": "C=CCC(O)(O)CCl", "reaction_enthalpy_ev": -0.422}
{"substituent": "hydroxymethyl", "molecule": "C=CCC(=O)CCO", "product": "C=CCC(O)(O)CCO", "reaction_enthalpy_ev": -0.279}
{"substituent": "cyclopropyl", "molecule": "C=CCC(=O)CC1CC1", "product": "C=CCC(O)(O)CC1CC1", "reaction_enthalpy_ev": -0.357}
{"substituent": "acetamido", "molecule": "C=CCC(=O)CNC(C)=O", "product": "C=CCC(O)(O)CNC(C)=O", "reaction_enthalpy_ev": -0.365}
{"substituent": "fluoro", "molecule": "C=CCC(=O)CF", "product": "C=CCC(O)(O)CF", "reaction_enthalpy_ev": -0.376}
{"substituent": "dimethylamino", "molecule": "C=CCC(=O)CN(C)C", "product": "C=CCC(O)(O)CN(C)C", "reaction_enthalpy_ev": -0.416}
{"substituent": "diazomethyl", "molecule": "C=CCC(=O)CC=[N+]=[N-]", "product": "C=CCC(O)(O)CC=[N+]=[N-]", "reaction_enthalpy_ev": -0.364}
{"substituent": "methoxycarbonyl", "molecule": "C=CCC(=O)CC(=O)OC", "product": "C=CCC(O)(O)CC(=O)OC", "reaction_enthalpy_ev": -0.467}
{"substituent": "dimethoxyphosphoryl", "molecule": "C=CCC(=O)CP(=O)(OC)OC", "product": "C=CCC(O)(O)CP(=O)(OC)OC", "reaction_enthalpy_ev": -0.416}
{"substituent": "H", "molecule": "C=CCC(C)=O", "product": "C=CCC(C)(O)O", "reaction_enthalpy_ev": -0.324}
{"substituent": "isopropyl", "molecule": "C=CCC(=O)CC(C)C", "product": "C=CCC(O)(O)CC(C)C", "reaction_enthalpy_ev": -0.219}
{"substituent": "methylthio", "molecule": "C=CCC(=O)CSC", "product": "C=CCC(O)(O)CSC", "reaction_enthalpy_ev": -0.338}
{"substituent": "tert-butyl", "molecule": "C=CCC(=O)CC(C)(C)C", "product": "C=CCC(O)(O)CC(C)(C)C", "reaction_enthalpy_ev": -0.187}
{"substituent": "ethynyl", "molecule": "C#CCC(=O)CC=C", "product": "C#CCC(O)(O)CC=C", "reaction_enthalpy_ev": -0.382}
{"substituent": "2-thienyl", "molecule": "C=CCC(=O)Cc1cccs1", "product": "C=CCC(O)(O)Cc1cccs1", "reaction_enthalpy_ev": -0.352}
{"substituent": "methylsulfonyl", "molecule": "C=CCC(=O)CS(C)(=O)=O", "product": "C=CCC(O)(O)CS(C)(=O)=O", "reaction_enthalpy_ev": -0.421}

Proton affinity:

{"substituent": "silyl", "molecule": "CC(=O)OC[SiH3]", "product": "CC(=O)[OH+]C[SiH3]", "proton_affinity_ev": 7.759}
{"substituent": "2-furyl", "molecule": "CC(=O)OCc1ccco1", "product": "CC(=O)[OH+]Cc1ccco1", "proton_affinity_ev": 7.941}
{"substituent": "4-methylphenyl", "molecule": "CC(=O)OCc1ccc(C)cc1", "product": "CC(=O)[OH+]Cc1ccc(C)cc1", "proton_affinity_ev": 8.089}
{"substituent": "benzyl", "molecule": "CC(=O)OCCc1ccccc1", "product": "CC(=O)[OH+]CCc1ccccc1", "proton_affinity_ev": 8.152}
{"substituent": "trimethylsilyl", "molecule": "CC(=O)OC[Si](C)(C)C", "product": "CC(=O)[OH+]C[Si](C)(C)C", "proton_affinity_ev": 8.051}
{"substituent": "4-cyanophenyl", "molecule": "CC(=O)OCc1ccc(C#N)cc1", "product": "CC(=O)[OH+]Cc1ccc(C#N)cc1", "proton_affinity_ev": 7.675}
{"substituent": "4-(trifluoromethyl)phenyl", "molecule": "CC(=O)OCc1ccc(C(F)(F)F)cc1", "product": "CC(=O)[OH+]Cc1ccc(C(F)(F)F)cc1", "proton_affinity_ev": 7.772}
{"substituent": "cyclopropyl", "molecule": "CC(=O)OCC1CC1", "product": "CC(=O)[OH+]CC1CC1", "proton_affinity_ev": 7.978}
{"substituent": "cyanomethyl", "molecule": "CC(=O)OCCC#N", "product": "CC(=O)[OH+]CCC#N", "proton_affinity_ev": 7.602}
{"substituent": "formyl", "molecule": "CC(=O)OCC=O", "product": "CC(=O)[OH+]CC=O", "proton_affinity_ev": 7.865}
{"substituent": "propynyl", "molecule": "CC#CCOC(C)=O", "product": "CC#CC[OH+]C(C)=O", "proton_affinity_ev": 7.883}
{"substituent": "methyl", "molecule": "CCOC(C)=O", "product": "CC[OH+]C(C)=O", "proton_affinity_ev": 7.812}
{"substituent": "mercapto", "molecule": "CC(=O)OCS", "product": "CC(=O)[OH+]CS", "proton_affinity_ev": 7.667}
{"substituent": "carboxy", "molecule": "CC(=O)OCC(=O)O", "product": "CC(=O)[OH+]CC(=O)O", "proton_affinity_ev": 7.878}
{"substituent": "dimethylphosphino", "molecule": "CC(=O)OCP(C)C", "product": "CC(=O)[OH+]CP(C)C", "proton_affinity_ev": 7.871}
{"substituent": "methoxymethyl", "molecule": "COCCOC(C)=O", "product": "COCC[OH+]C(C)=O", "proton_affinity_ev": 8.124}
{"substituent": "methylsulfonyl", "molecule": "CC(=O)OCS(C)(=O)=O", "product": "CC(=O)[OH+]CS(C)(=O)=O", "proton_affinity_ev": 7.706}
{"substituent": "4-pyridyl", "molecule": "CC(=O)OCc1ccncc1", "product": "CC(=O)[OH+]Cc1ccncc1", "proton_affinity_ev": 7.743}
{"substituent": "tert-butyl", "molecule": "CC(=O)OCC(C)(C)C", "product": "CC(=O)[OH+]CC(C)(C)C", "proton_affinity_ev": 7.968}
{"substituent": "hydroxy", "molecule": "CC(=O)OCO", "product": "CC(=O)[OH+]CO", "proton_affinity_ev": 7.652}
{"substituent": "isopropyl", "molecule": "CC(=O)OCC(C)C", "product": "CC(=O)[OH+]CC(C)C", "proton_affinity_ev": 7.925}
{"substituent": "2-hydroxyethyl", "molecule": "CC(=O)OCCCO", "product": "CC(=O)[OH+]CCCO", "proton_affinity_ev": 8.367}
{"substituent": "phenyl", "molecule": "CC(=O)OCc1ccccc1", "product": "CC(=O)[OH+]Cc1ccccc1", "proton_affinity_ev": 8.010}
{"substituent": "2-thienyl", "molecule": "CC(=O)OCc1cccs1", "product": "CC(=O)[OH+]Cc1cccs1", "proton_affinity_ev": 7.972}
{"substituent": "ethynyl", "molecule": "C#CCOC(C)=O", "product": "C#CC[OH+]C(C)=O", "proton_affinity_ev": 7.707}
{"substituent": "ethyl", "molecule": "CCCOC(C)=O", "product": "CCC[OH+]C(C)=O", "proton_affinity_ev": 7.876}
{"substituent": "methylthio", "molecule": "CSCOC(C)=O", "product": "CSC[OH+]C(C)=O", "proton_affinity_ev": 7.878}
{"substituent": "isopropenyl", "molecule": "C=C(C)COC(C)=O", "product": "C=C(C)C[OH+]C(C)=O", "proton_affinity_ev": 7.909}
{"substituent": "vinyl", "molecule": "C=CCOC(C)=O", "product": "C=CC[OH+]C(C)=O", "proton_affinity_ev": 7.868}
{"substituent": "hydroxymethyl", "molecule": "CC(=O)OCCO", "product": "CC(=O)[OH+]CCO", "proton_affinity_ev": 7.975}
{"substituent": "4-fluorophenyl", "molecule": "CC(=O)OCc1ccc(F)cc1", "product": "CC(=O)[OH+]Cc1ccc(F)cc1", "proton_affinity_ev": 7.907}
{"substituent": "allyl", "molecule": "C=CCCOC(C)=O", "product": "C=CCC[OH+]C(C)=O", "proton_affinity_ev": 8.018}
{"substituent": "phenoxy", "molecule": "CC(=O)OCOc1ccccc1", "product": "CC(=O)[OH+]COc1ccccc1", "proton_affinity_ev": 7.872}
{"substituent": "H", "molecule": "COC(C)=O", "product": "C[OH+]C(C)=O", "proton_affinity_ev": 7.655}
{"substituent": "chloromethyl", "molecule": "CC(=O)OCCCl", "product": "CC(=O)[OH+]CCCl", "proton_affinity_ev": 7.819}
{"substituent": "propargyl", "molecule": "C#CCCOC(C)=O", "product": "C#CCC[OH+]C(C)=O", "proton_affinity_ev": 7.889}
{"substituent": "4-nitrophenyl", "molecule": "CC(=O)OCc1ccc([N+](=O)[O-])cc1", "product": "CC(=O)[OH+]Cc1ccc([N+](=O)[O-])cc1", "proton_affinity_ev": 7.649}
{"substituent": "methoxy", "molecule": "COCOC(C)=O", "product": "COC[OH+]C(C)=O", "proton_affinity_ev": 7.787}
{"substituent": "dihydroxyboryl", "molecule": "CC(=O)OCB(O)O", "product": "CC(=O)[OH+]CB(O)O", "proton_affinity_ev": 8.067}
{"substituent": "oxiranyl", "molecule": "CC(=O)OCC1CO1", "product": "CC(=O)[OH+]CC1CO1", "proton_affinity_ev": 8.066}